Relaxed molecules: computed positions (Å); atoms in the order of the SMILES, hydrogens last

**C=C[C@H]1C(=O)OC[C@@H]1S(C)(=O)=O**

Angles: C1–C2–C3 123°, C2–C3–C4 112°, C2–C3–C8 117°, C4–C3–C8 102°, C3–C4–O5 127°, C3–C4–O6 110°, O5–C4–O6 123°, C4–O6–C7 111°, O6–C7–C8 105°, C3–C8–C7 103°, C3–C8–S9 115°, C7–C8–S9 109°, C8–S9–C10 104°, C8–S9–O11 106°, C8–S9–O12 108°, C10–S9–O11 109°, C10–S9–O12 108°, O11–S9–O12 120°

22
C=C[C@H]1C(=O)OC[C@@H]1S(C)(=O)=O
C -2.274 1.542 0.290
C -1.815 0.293 0.280
C -0.510 -0.110 0.883
C -0.672 -1.168 1.974
O -1.562 -1.267 2.761
O 0.376 -2.028 1.938
C 1.299 -1.667 0.904
C 0.494 -0.778 -0.050
S 1.611 0.330 -0.891
C 0.634 1.061 -2.160
O 2.614 -0.491 -1.503
O 1.990 1.356 0.037
H -3.232 1.790 -0.144
H -1.708 2.343 0.748
H -2.404 -0.500 -0.165
H -0.028 0.752 1.356
H 2.135 -1.123 1.346
H 1.660 -2.576 0.436
H 0.000 -1.380 -0.814
H -0.205 1.584 -1.711
H 1.296 1.757 -2.670
H 0.301 0.285 -2.844

**C=CCc1cc(CN)on1**

Angles: C1–C2–C3 124°, C2–C3–C4 112°, C3–C4–C5 128°, C3–C4–N10 120°, C5–C4–N10 112°, C4–C5–C6 104°, C5–C6–C7 134°, C5–C6–O9 110°, C7–C6–O9 116°, C6–C7–N8 115°, C6–O9–N10 109°, C4–N10–O9 106°

20
C=CCc1cc(CN)on1
C -1.654 1.395 -2.909
C -0.868 0.378 -2.560
C 0.556 0.533 -2.112
C 0.752 0.041 -0.713
C 0.107 0.482 0.477
C 0.649 -0.294 1.449
C 0.437 -0.408 2.922
N -0.073 -1.697 3.375
O 1.545 -1.140 0.910
N 1.601 -0.924 -0.470
H -1.292 2.415 -2.893
H -2.674 1.234 -3.226
H -1.255 -0.633 -2.583
H 1.225 -0.035 -2.759
H 0.844 1.584 -2.170
H -0.642 1.245 0.581
H 1.381 -0.218 3.432
H -0.256 0.375 3.227
H -0.952 -1.901 2.919
H 0.568 -2.431 3.103

**C#C[C@H](C=C)C=O**

Angles: C1–C2–C3 177°, C2–C3–C4 114°, C2–C3–C6 110°, C4–C3–C6 107°, C3–C4–C5 125°, C3–C6–O7 123°

13
C#C[C@H](C=C)C=O
C -0.841 -0.113 2.305
C -0.765 -0.134 1.103
C -0.675 -0.095 -0.352
C 0.663 -0.548 -0.893
C 1.730 -0.832 -0.151
C -0.886 1.338 -0.843
O -1.531 1.608 -1.821
H -0.921 -0.112 3.364
H -1.467 -0.699 -0.799
H 0.710 -0.605 -1.974
H 1.696 -0.779 0.927
H 2.656 -1.135 -0.617
H -0.368 2.110 -0.249